Enthalpies of isomers (computed, isolated molecules, 298.15 K, from a machine-learned potential, ±4 kJ/mol)

C15H23N5O2S

isomer,relative enthalpy (kJ/mol)
CC(=O)N1[C@@H](/N=C/n2ccnn2)CC[C@@]1(C)[C@H](O)[C@H]1CCSC1,0.0
C[C@@H]1C[C@H](Oc2sncc2Nc2nnco2)NC[C@@H]1C(C)(C)C,64.8
O=C(N[C@H]1C[C@@H](NC[C@@]23COCC[C@@H]2CCN3)C1)c1cnns1,118.1
CC(C)NN[C@@]1(/N=C/c2ccccn2)SCC[C@H](O)[C@@H]1/C=N\O,221.3
C[C@@H]1CCC[C@@H]([C@@H](CC[C@@H]2CNCc3ncnnc32)[N+](=O)[O-])S1,259.2

C10H15N5O5S4

isomer,relative enthalpy (kJ/mol)
NS(=O)(=O)[C@@H]1C[C@@H](/C=N\O)[C@H](S(=O)(=O)[C@@H]2SCNc3nc[nH]c32)S1,0.0
NS(=O)(=O)/C(CSc1nnsc1S)=N/OCO[C@@H]1CNC[C@H]1C=O,183.7